# Bonds broken and formed (computed, isolated molecules, 298.15 K, bond dissociation enthalpies in kJ/mol, ±2 kJ/mol)

CC(=O)NCC(=N)N(C)C + chlorine, ClCl -> hydrogen chloride, Cl + CN(C)C(=N)CNC(=O)CCl; broken H-C in CC(=O)NCC(=N)N(C)C 420.0, Cl-Cl in chlorine, ClCl 242.0; formed H-Cl in hydrogen chloride, Cl 431.1, C-Cl in CN(C)C(=N)CNC(=O)CCl 341.9; ΔH 662.0 - 773.0 = -111.0 kJ/mol

CC(=O)NCC(=N)O + hydrogen, [H][H] -> acetaldehyde, CC=O + N=C(O)CN; broken C-N in CC(=O)NCC(=N)O 405.9, H-H in hydrogen, [H][H] 435.4; formed C-H in acetaldehyde, CC=O 372.9, N-H in N=C(O)CN 419.2; ΔH 841.3 - 792.1 = 49.2 kJ/mol